# Conformers of NCc1cccc(Oc2cnn(CCCOCO)c2)c1O, calculated (isolated molecules, atoms numbered as in the SMILES, hydrogens last, machine-learned potential, ±0.1 kcal/mol)

conformer: shape | energy above the lowest (kcal/mol)
1: H22-N1-C2-C3 -165°; N1-C2-C3-C4 -133°; C6-C7-O8-C9 -125°; C7-O8-C9-C10 -149°; N11-N12-C13-C14 113°; hydrogen bond O21-H···N1 1.83 Å | 0.00
2: H22-N1-C2-C3 -61°; N1-C2-C3-C4 -111°; C6-C7-O8-C9 -26°; C7-O8-C9-C10 -56°; N11-N12-C13-C14 -85°; hydrogen bond O18-H···N11 1.97 Å | 1.51
3: H22-N1-C2-C3 -65°; N1-C2-C3-C4 -111°; C6-C7-O8-C9 13°; C7-O8-C9-C10 72°; N11-N12-C13-C14 -97° | 1.78
4: H22-N1-C2-C3 -70°; N1-C2-C3-C4 -12°; C6-C7-O8-C9 -26°; C7-O8-C9-C10 -60°; N11-N12-C13-C14 62°; hydrogen bond O18-H···N11 1.99 Å | 2.06
5: H22-N1-C2-C3 -174°; N1-C2-C3-C4 -135°; C6-C7-O8-C9 -113°; C7-O8-C9-C10 10°; N11-N12-C13-C14 -81°; hydrogen bond O21-H···N1 1.85 Å | 2.33